## Geometry (calculated, gas phase, Å, at the energy minimum)

21
C5H6BN3O5S
H 0.3673 -2.1759 0.7716
O -3.0368 1.3809 -2.2401
C 0.4898 0.2705 0.2633
O 1.1850 -1.9528 1.2289
N 0.6604 1.5675 0.0565
O 2.5721 -0.0830 1.6598
O -3.0661 -0.8217 -1.7569
C -2.5605 0.2616 -1.6810
N 4.4482 -0.2577 2.8698
C -1.2999 0.5627 -0.9475
B 1.4655 -0.6385 1.0955
C -4.2527 1.2021 -2.9823
H 3.2336 -1.9004 2.4785
H 5.9486 -0.6590 3.8895
H -5.0331 0.8198 -2.3306
O 5.2261 -1.1989 3.5643
H -4.0896 0.5044 -3.7987
S -0.5779 2.1084 -0.8636
N -0.6109 -0.3329 -0.2903
C 3.4396 -0.8422 2.3716
H -4.5084 2.1850 -3.3581
SMILES: COC(=O)c1nc(B(O)O/C=N/O)ns1

39
C12H20N2O4S
H -0.1684 -3.0779 1.8414
O 0.9955 0.2327 -1.4998
H 1.6705 -2.3174 3.9689
O 1.0389 0.8136 1.2795
H 2.2743 -0.8874 -2.6668
H -2.5183 1.7506 -0.2237
H -2.0386 3.4108 -1.7774
C -1.0845 -0.4006 1.3143
N -1.7513 2.4730 -2.0195
N 0.7259 -2.7670 2.1990
H 2.2215 -1.3996 1.7316
H 1.1598 0.6962 0.3277
C 1.1840 -1.6038 1.4532
C 0.6520 -2.4831 3.6007
C 2.0475 0.1532 -2.4325
C 0.3855 -0.3369 1.7822
H 0.1996 -3.3173 4.1277
C -0.2369 0.0678 -2.2086
C -1.4028 0.2202 -1.2388
C -0.4958 2.5130 -2.7554
O -0.1348 -1.3391 3.9299
H -1.6015 -1.1435 1.9203
H -0.5749 3.2227 -3.5772
H -0.2242 0.6609 3.6064
H -2.2903 -0.0857 -1.7987
C -1.6043 1.6687 -0.8116
H 0.3508 2.8180 -2.1260
H 1.4230 -0.0060 3.6210
H 1.1600 -1.8236 0.3874
C 0.3892 -0.1864 3.3027
H -1.5235 0.5773 1.5081
H -0.7670 2.0023 -0.1853
H 2.9166 0.6526 -2.0156
H -0.2590 -0.9364 -2.6410
C -0.2085 1.1223 -3.3094
S 1.4790 0.9970 -3.9668
C -1.2427 -0.8150 -0.1263
O -1.2268 -1.9922 -0.4284
H -0.9196 0.8661 -4.0932
SMILES: O=C(C[C@]1(O)CNCOC1)[C@H]1CNC[C@H]2SCO[C@H]21

36
C10H17N3O4SSi
H 2.3300 -0.6167 -2.6378
N 0.6610 0.1275 1.5440
O -0.8785 -0.4137 -4.6466
H -1.1071 2.3295 -4.1335
H -0.3992 -0.0172 4.4395
H -2.4091 -2.1990 2.3021
H 1.7442 -2.8552 2.0757
H 0.6222 2.7405 -4.3943
H -0.4084 -1.7563 4.7049
C -1.9390 -1.3250 1.8475
H -0.3660 2.1253 -5.7534
H 1.1181 -0.9209 4.4192
C 0.4447 0.4235 -2.5562
N -0.5305 1.0031 -1.8712
S 0.2400 0.4210 -4.3279
Si -0.1354 -1.2438 2.3104
H 0.4946 1.0121 2.0132
C 0.5779 0.2950 0.1442
H 2.4992 -0.7069 0.9330
O -0.2568 2.7789 1.5498
C -1.5695 1.6481 0.1415
H 0.6936 -2.8960 0.6605
C 1.5528 -0.2046 -2.0126
H -0.4134 3.4849 2.1818
H -2.0673 -1.4099 0.7667
N -1.5562 2.4994 1.0939
O 1.5271 0.1465 -4.8983
H 0.1838 -3.6713 2.1557
C -0.4443 0.9650 -0.5328
C -0.2001 2.0907 -4.6790
C 0.7056 -2.8040 1.7477
C 0.0663 -0.9562 4.1355
H -2.5571 1.4657 -0.2623
O 2.6471 -0.8523 -0.0161
C 1.6088 -0.2685 -0.6283
H -2.4793 -0.4393 2.1835
SMILES: C[Si](C)(C)Nc1c(O)cc(S(C)(=O)=O)nc1/C=N\O

31
C10H17NO3
H -0.1378 2.1165 1.2957
C 1.7402 3.3898 -0.0774
C 0.9184 1.8649 1.1950
H 2.8198 2.8046 1.7334
O 0.6356 -0.7811 -1.6832
H 1.1226 0.9578 1.7605
H -3.1427 -0.8534 0.9588
H -3.6336 -1.0342 -0.7345
C 0.3217 1.5788 -1.3628
C -3.0045 -1.4424 0.0535
C -0.3590 -3.5149 0.3903
N 0.5161 -3.6856 -0.6331
H -1.4184 -1.9595 -1.3010
H 0.7430 1.7523 -2.3520
H 2.2421 1.3046 -0.4387
C 1.3480 1.9121 -0.2895
H -0.5665 2.1951 -1.2314
O -1.1848 -0.0562 -0.5794
H 1.4519 3.8631 2.1203
C 1.8145 3.0990 1.4379
O -0.8806 -4.4379 0.9880
C -1.5525 -1.4382 -0.3542
H 0.6670 -4.6167 -0.9748
H 0.9005 4.0460 -0.3091
H -1.1110 -2.0119 1.6911
C -0.6420 -2.0607 0.7115
H 0.8169 -2.8927 -1.1766
H -3.3120 -2.4669 0.2591
H 0.3009 -1.5174 0.7420
H 2.6318 3.7578 -0.5799
C -0.0456 0.1273 -1.2595
SMILES: C[C@H](CC(N)=O)OC(=O)CC1CCC1

36
C14H19N3
C -2.4639 2.8742 -2.4131
H -3.2617 4.4753 -0.3227
H 2.3598 -0.0181 -1.2282
N -0.5123 1.6291 -0.5680
C 2.6904 -0.1479 1.5092
N -2.3817 0.2056 -0.1841
C 2.3310 -1.2866 0.5448
C -0.1174 -0.5144 0.1686
C -1.5089 -0.7634 0.1838
C 3.0971 -2.5306 0.9963
H 2.8403 -2.8206 2.0158
H 2.3561 -0.3835 2.5205
H 4.1634 -2.3085 0.9737
H 2.9213 -3.3802 0.3356
C -1.1102 -2.9879 0.9476
H -3.7675 2.0966 -0.8892
H -2.6004 2.0287 -3.0869
H 2.2409 0.7908 1.1993
C -2.5848 3.6738 -0.0288
N 0.3341 0.7112 -0.2185
H -2.8069 3.3996 1.0021
H 0.9372 -3.5437 1.2315
C -2.0053 -2.0238 0.5827
C 0.2852 -2.7389 0.9313
H 3.7741 -0.0240 1.5318
C -1.8519 1.3514 -0.5422
H 2.5500 -1.7463 -1.5674
H 3.8899 -0.8292 -0.8733
H -3.1395 3.6708 -2.7230
C 0.8230 -1.5302 0.5538
C -2.7498 2.4791 -0.9658
H -1.4395 3.2307 -2.5110
H -1.4600 -3.9628 1.2571
H -3.0737 -2.1819 0.5836
C 2.8048 -0.9432 -0.8742
H -1.5633 4.0488 -0.0728
SMILES: CC(C)c1nnc2c(C(C)(C)C)cccc2n1

13
C4H5ClO2S
C -0.0998 0.6480 0.5340
O -0.3479 1.8677 -1.5732
O -0.2325 -0.3735 -1.5814
C 0.4443 -0.7700 0.6243
Cl -1.8038 -2.0289 -0.2870
H 0.1689 -1.2980 1.5305
H 1.5299 -0.7600 0.5204
S 0.9728 1.8788 1.2986
H 0.4716 2.9098 0.6065
C -0.2418 0.8507 -0.9656
C -0.1597 -1.4007 -0.6216
H 0.3995 -2.2238 -1.0471
H -1.1015 0.6999 0.9615
SMILES: O=C1O[C@H](Cl)C[C@H]1S